Enthalpies of homolysis, computed (gas phase, 298.15 K, from a machine-learned potential, ±0.02 eV)

CCNC(=O)NCBr

bond	radicals formed	enthalpy of homolysis (eV)
C-Br	[CH2]NC(=O)NCC + bromine atom ([Br])	2.856
C-C	methyl radical ([CH3]) + [CH2]NC(=O)NCBr	3.678
C-N	CCNC([NH])=O + [CH2]Br	3.971
C-N	ethyl radical ([CH2]C) + [NH]C(=O)NCBr	4.004
C-H	C[CH]NC(=O)NCBr + hydrogen atom ([H])	4.076
C-N	CCN[C]=O + [NH]CBr	4.118
C-H	CCNC(=O)N[CH]Br + hydrogen atom ([H])	4.189
C-N	CC[NH] + O=[C]NCBr	4.196
C-H	[CH2]CNC(=O)NCBr + hydrogen atom ([H])	4.444
N-H	CC[N]C(=O)NCBr + hydrogen atom ([H])	4.473
N-H	CCNC(=O)[N]CBr + hydrogen atom ([H])	4.492

CS(=O)(=O)CC=CBr

bond	radicals formed	enthalpy of homolysis (eV)
C-S	C[S](=O)=O + [CH2]C=CBr	2.479
C-S	methyl radical ([CH3]) + O=[S](=O)CC=CBr	3.173
C-Br	[CH]=CCS(C)(=O)=O + bromine atom ([Br])	3.526
C-H	CS(=O)(=O)[CH]C=CBr + hydrogen atom ([H])	3.791
C-C	[CH2]S(C)(=O)=O + [CH]=CBr	4.519
C-H	[CH2]S(=O)(=O)CC=CBr + hydrogen atom ([H])	4.545
C-H	CS(=O)(=O)C[C]=CBr + hydrogen atom ([H])	4.733
C-H	CS(=O)(=O)CC=[C]Br + hydrogen atom ([H])	4.748